**Proton affinities (calculated, isolated molecules, 298.15 K, ±0.5 kcal/mol)**

O=C(O)C1OC1C(F)F

ion formed: atom; proton affinity (kcal/mol)
OC(=[OH+])C1OC1C(F)F: O; 187.2
O=C(O)C1[OH+]C1C(F)F: O; 179.0
O=C([OH2+])C1OC1C(F)F: O; 168.6

O=C(O)CC1OC1Br

OC(=[OH+])CC1OC1Br: O; 197.9

O=C(O)CC1OC1C1CO1

OC(=[OH+])CC1OC1C1CO1: O; 205.8
O=C(O)CC1[OH+]C1C1CO1: O; 201.5
O=C(O)CC1OC1C1C[OH+]1: O; 201.3

O=C(O)CC1OC1Cl

OC(=[OH+])CC1OC1Cl: O; 197.6

O=CC1OC1OC(F)(F)F

[OH+]=CC1OC1OC(F)(F)F: O; 181.1
O=CC1[OH+]C1OC(F)(F)F: O; 178.6

OB(O)C1OC1C1CO1

OB(O)C1OC1C1C[OH+]1: O; 198.0
OB(O)C1[OH+]C1C1CO1: O; 194.6

OC1OC1F

[OH2+]C1OC1F: O; 167.8

OC1OC1Oc1ccccc1

OC1OC1[OH+]c1ccccc1: O; 186.8
[OH2+]C1OC1Oc1ccccc1: O; 181.4

OC1OC1[SiH3]

[OH2+]C1OC1[SiH3]: O; 178.3

OCC1OC1Cc1ccccc1

OCC1[OH+]C1Cc1ccccc1: O; 202.7
[OH2+]CC1OC1Cc1ccccc1: O; 199.8

OCCC1OC1[SiH3]

OCCC1[OH+]C1[SiH3]: O; 207.6

c1cc(C2OC2c2ccncc2)ccn1

c1cc(C2OC2c2cc[nH+]cc2)ccn1: N; 223.2
c1cc(C2[OH+]C2c2ccncc2)ccn1: O; 186.9